Calculated heats of reaction (isolated molecules, 298.15 K, ±0.7 kcal/mol):

reaction,type,heat of reaction (kcal/mol),ΔG (kcal/mol)
N#Cc1ncccc1Br + O = NC(=O)c1ncccc1Br,addition of water to the C≡N bond,-20.7,-9.2
N#Cc1ncccc1Br + O[N+](=O)[O-] = N#Cc1ncc([N+](=O)[O-])cc1Br + O,nitration of the aromatic ring with nitric acid,-24.7,-23.5
N#Cc1ncccc1Br + O[N+](=O)[O-] = N#Cc1nc([N+](=O)[O-])ccc1Br + O,nitration of the aromatic ring with nitric acid,-25.2,-23.9
N#Cc1ncccc1Br + ClCl = N#Cc1nc(Cl)ccc1Br + Cl,chlorination of the aromatic ring,-28.9,-28.5
N#Cc1ncccc1C(=O)O + CN = CNC(=O)c1cccnc1C#N + O,condensation of the acid with methylamine,-10.3,-9.4
N#Cc1ncccc1C(=O)O + O[N+](=O)[O-] = N#Cc1nc([N+](=O)[O-])ccc1C(=O)O + O,nitration of the aromatic ring with nitric acid,-24.8,-23.5
N#Cc1ncccc1C(=O)O + O = NC(=O)c1ncccc1C(=O)O,addition of water to the C≡N bond,-26.1,-13.9
N#Cc1ncccc1C(=O)O + CO = COC(=O)c1cccnc1C#N + O,esterification with methanol,-6.1,-4.9
N#Cc1ncccc1C1CC1 + [H][H] = CCCc1cccnc1C#N,opening of the three-membered ring with hydrogen,-37.0,-29.3
N#Cc1ncccc1C1CC1 + ClCl = N#Cc1nccc(Cl)c1C1CC1 + Cl,chlorination of the aromatic ring,-27.6,-26.9
N#Cc1ncccc1C1CC1 + [H][H] = CC(C)c1cccnc1C#N,opening of the three-membered ring with hydrogen,-37.3,-29.2
N#Cc1ncccc1C1CC1 + ClCl = N#Cc1ncccc1C1(Cl)CC1 + Cl,chlorination of a saturated carbon,-27.3,-26.4
N#Cc1ncccc1C=O + C = C#N + Cc1ncccc1C=O,exchange of groups with methane,3.5,3.1
N#Cc1ncccc1C=O + OO = N#Cc1ncccc1C(=O)O + O,oxidation of the C(=O)-H group with hydrogen peroxide,-84.6,-83.1
N#Cc1ncccc1C=O + C#N = N#Cc1ncccc1C(O)C#N,addition of hydrogen cyanide to the carbonyl group,-9.9,1.2
N#Cc1ncccc1C=O + ClCl = N#Cc1nccc(Cl)c1C=O + Cl,chlorination of the aromatic ring,-23.4,-23.1
N#Cc1ncccc1Cc1ccccc1 + O[N+](=O)[O-] = N#Cc1ncccc1Cc1ccc([N+](=O)[O-])cc1 + O,nitration of the aromatic ring with nitric acid,-30.3,-28.6
N#Cc1ncccc1Cc1ccccc1 + ClCl = N#Cc1ncccc1Cc1ccccc1Cl + Cl,chlorination of the aromatic ring,-30.0,-29.1
N#Cc1ncccc1Cc1ccccc1 + O = NC(=O)c1ncccc1Cc1ccccc1,addition of water to the C≡N bond,-21.9,-10.6
N#Cc1ncccc1Cc1ccccc1 + ClCl = N#Cc1ncccc1C(Cl)c1ccccc1 + Cl,chlorination of a saturated carbon,-27.1,-26.4
N#Cc1ncccc1F + O[N+](=O)[O-] = N#Cc1nc([N+](=O)[O-])ccc1F + O,nitration of the aromatic ring with nitric acid,-25.1,-23.8
N#Cc1ncccc1F + ClCl = N#Cc1ncc(Cl)cc1F + Cl,chlorination of the aromatic ring,-27.1,-26.7
N#Cc1ncccc1F + ClCl = N#Cc1nccc(Cl)c1F + Cl,chlorination of the aromatic ring,-25.6,-25.1
N#Cc1ncccc1F + O = NC(=O)c1ncccc1F,addition of water to the C≡N bond,-21.7,-10.4